## Computed reaction enthalpies from bond strengths (isolated molecules, 298.15 K, bond dissociation enthalpies in kcal/mol, from a machine-learned potential, ±0.6 kcal/mol)

COC(=O)CNC(=O)OCN(C)C + chloromethane (CCl) → methane (C) + COC(=O)CNC(=O)OC(Cl)N(C)C; broken H-C in COC(=O)CNC(=O)OCN(C)C 97.5, C-Cl in chloromethane (CCl) 83.6; formed H-C in methane (C) 104.7, C-Cl in COC(=O)CNC(=O)OC(Cl)N(C)C 85.5; ΔH 181.1 - 190.2 = -9.1 kcal/mol

COCCC(O)Oc1ccccc1 + hydrogen fluoride (F) → COCF + CC(O)Oc1ccccc1; broken C-C in COCCC(O)Oc1ccccc1 90.9, F-H in hydrogen fluoride (F) 136.3; formed C-F in COCF 115.9, C-H in CC(O)Oc1ccccc1 103.4; ΔH 227.2 - 219.3 = 7.9 kcal/mol